Calculated effects of one substituent (isolated molecules, 298.15 K, ±2 kJ/mol)

Bond dissociation enthalpy:

{"substituent": "vinyl", "molecule": "C=CCSCC=O", "product": "C=C[CH]SCC=O + [H]", "bond_dissociation_enthalpy_kj_per_mol": 352.1}
{"substituent": "carbamoyl", "molecule": "NC(=O)CSCC=O", "product": "NC(=O)[CH]SCC=O + [H]", "bond_dissociation_enthalpy_kj_per_mol": 382.1}
{"substituent": "tert-butyl", "molecule": "CC(C)(C)CSCC=O", "product": "CC(C)(C)[CH]SCC=O + [H]", "bond_dissociation_enthalpy_kj_per_mol": 394.0}
{"substituent": "hydroxymethyl", "molecule": "O=CCSCCO", "product": "O=CCS[CH]CO + [H]", "bond_dissociation_enthalpy_kj_per_mol": 394.3}
{"substituent": "benzyl", "molecule": "O=CCSCCc1ccccc1", "product": "O=CCS[CH]Cc1ccccc1 + [H]", "bond_dissociation_enthalpy_kj_per_mol": 395.6}

Deprotonation enthalpy:

{"substituent": "nitro", "molecule": "N#Cc1cccc(CC[N+](=O)[O-])c1", "product": "N#Cc1cccc(C[CH-][N+](=O)[O-])c1", "deprotonation_enthalpy_kj_per_mol": 1439.0}
{"substituent": "formyl", "molecule": "N#Cc1cccc(CCC=O)c1", "product": "N#Cc1cccc(C[CH-]C=O)c1", "deprotonation_enthalpy_kj_per_mol": 1465.0}
{"substituent": "acetyl", "molecule": "CC(=O)CCc1cccc(C#N)c1", "product": "CC(=O)[CH-]Cc1cccc(C#N)c1", "deprotonation_enthalpy_kj_per_mol": 1477.3}
{"substituent": "methylsulfonyl", "molecule": "CS(=O)(=O)CCc1cccc(C#N)c1", "product": "CS(=O)(=O)[CH-]Cc1cccc(C#N)c1", "deprotonation_enthalpy_kj_per_mol": 1498.5}
{"substituent": "carbamoyl", "molecule": "N#Cc1cccc(CCC(N)=O)c1", "product": "N#Cc1cccc(C[CH-]C(N)=O)c1", "deprotonation_enthalpy_kj_per_mol": 1513.4}

Oxime formation with NO:

{"substituent": "bromo", "molecule": "N#Cc1ccc(C(O)CC(=O)CBr)cc1", "product": "N#Cc1ccc(C(O)CC(CBr)=NO)cc1 + O", "reaction_enthalpy_kj_per_mol": -50.9}
{"substituent": "difluoromethyl", "molecule": "N#Cc1ccc(C(O)CC(=O)CC(F)F)cc1", "product": "N#Cc1ccc(C(O)CC(CC(F)F)=NO)cc1 + O", "reaction_enthalpy_kj_per_mol": -49.9}
{"substituent": "fluoro", "molecule": "N#Cc1ccc(C(O)CC(=O)CF)cc1", "product": "N#Cc1ccc(C(O)CC(CF)=NO)cc1 + O", "reaction_enthalpy_kj_per_mol": -45.5}
{"substituent": "isopropenyl", "molecule": "C=C(C)CC(=O)CC(O)c1ccc(C#N)cc1", "product": "C=C(C)CC(CC(O)c1ccc(C#N)cc1)=NO + O", "reaction_enthalpy_kj_per_mol": -42.8}
{"substituent": "aminomethyl", "molecule": "N#Cc1ccc(C(O)CC(=O)CCN)cc1", "product": "N#Cc1ccc(C(O)CC(CCN)=NO)cc1 + O", "reaction_enthalpy_kj_per_mol": -38.6}